Computed binding of pairs of molecules (gas phase, best geometry found, against the relaxed molecules far apart, ±0.4 kJ/mol):

pair	interaction energy (kJ/mol)
CC=C=CCN with benzonitrile (N#Cc1ccccc1)	-16.2
O=C(Cl)CBr with fluorobenzene (Fc1ccccc1)	-21.4